Conformers (calculated, gas phase, atoms numbered as in the SMILES, hydrogens last, machine-learned potential, ±0.1 kcal/mol):

N/C(=N/O)c1cc2ccccc2c(B(O)O)c1Cl:

conformer	shape	energy above the lowest (kcal/mol)
1	H19-N1-C2-N3 -13°; C2-N3-O4-H21 -176°; N1-C2-C5-C6 63°; C12-C13-B14-O15 -68°; C13-B14-O15-H27 -3°	0.00
2	H19-N1-C2-N3 13°; C2-N3-O4-H21 176°; N1-C2-C5-C6 -65°; C12-C13-B14-O15 -87°; C13-B14-O15-H27 -179°	3.20
3	H19-N1-C2-N3 -146°; C2-N3-O4-H21 176°; N1-C2-C5-C6 -92°; C12-C13-B14-O15 -91°; C13-B14-O15-H27 -178°	4.20

N/C(=N\O)c1n[nH]c(S(N)(=O)=O)n1:

conformer	shape	energy above the lowest (kcal/mol)
1	H14-N1-C2-N3 162°; C2-N3-O4-H16 -178°; N1-C2-C5-N6 6°; N7-C8-S9-N10 -135°; C8-S9-N10-H18 66°	0.00
2	H14-N1-C2-N3 -19°; C2-N3-O4-H16 178°; N1-C2-C5-N6 170°; N7-C8-S9-N10 -123°; C8-S9-N10-H18 66°	0.25
3	H14-N1-C2-N3 -161°; C2-N3-O4-H16 178°; N1-C2-C5-N6 168°; N7-C8-S9-N10 -119°; C8-S9-N10-H18 -112°	1.10
4	H14-N1-C2-N3 18°; C2-N3-O4-H16 -178°; N1-C2-C5-N6 -164°; N7-C8-S9-N10 -114°; C8-S9-N10-H18 -112°	1.17